# Computed acidities of OB(O)OCBr (isolated molecules, 298.15 K, machine-learned potential, ±1.8 kJ/mol)

{"ion_formed": "[O-]B(O)OCBr", "atom": "O", "deprotonation_enthalpy_kj_per_mol": 1449.4}